## Enthalpies of isomers, calculated (isolated molecules, 298.15 K)

### C5H7N5O4 (±3 kJ/mol)

isomer: relative enthalpy (kJ/mol)
O=C(NCn1cnnc1)OC[N+](=O)[O-]: 0
CN(C)c1nn(C(=O)O)nc1[N+](=O)[O-]: 85
O=[N+]([O-])[C@H](CNO)c1cnc(O)nn1: 215

### C11H13NO3 (±3 kJ/mol)

CCc1cccc(C(=O)NCC(=O)O)c1: 0
CC(=O)CC[C@H](C(=O)O)c1ccncc1: 62

### C11H17N3O4S (±3 kJ/mol)

CC(=O)N[C@]1(S(N)(=O)=O)CC[C@H](Nc2ccco2)C1: 0
CC(=O)[C@H]1N[C@@H](S(C)(=O)=O)Cc2nc(CCO)[nH]c21: 1
C[C@]1(N)C[C@H](C(=O)C(=O)N[C@@H]2NCCS2)[C@@H](C=O)O1: 3
COC(=O)[C@H]1NCC[C@@H]1CNc1nc(SC)oc1O: 66
C=C[C@H]1CCC[C@@H](NS(=O)(=O)c2cnc(OC)o2)N1: 154

### C8H17N3S (±2 kJ/mol)

CS[C@H]1CN[C@@H]2NCCCN[C@@H]21: 0
NN[C@H]1SCN[C@@H]2CCCC[C@H]21: 6
C=C(SC)[C@H]1C[C@H](NN)CCN1: 95
NN[C@H]1N[C@H]2CC[C@H]2CC[C@@H]1S: 106

### C6H7F3O4 (±1 kJ/mol)

O=C(/C=C/CO)OCOC(F)(F)F: 0
O=C(/C=C\CO)OCOC(F)(F)F: 0

### C7H15NO3Si (±0.9 kJ/mol)

COCC(=O)O/N=C\[Si](C)(C)C: 0
COCC(=O)O/N=C/[Si](C)(C)C: 2

### C13H11F3OS (±3 kJ/mol)

COCc1ccc(-c2ccc(C(F)(F)F)cc2)s1: 0
C#CCCC(=S)OCc1ccc(C(F)(F)F)cc1: 149

### C7H15F2N3 (±0.9 kJ/mol)

NC[C@H]1CC[C@](NN)(C(F)F)C1: 0
NC[C@H]1CC[C@@](NN)(C(F)F)C1: 1